Computed bond dissociation enthalpy by substituent (gas phase, 298.15 K, ±2 kJ/mol)

substituent,molecule,product,bond dissociation enthalpy (kJ/mol)
allyl,C=CCC(CN)CCC,C=CCC([CH]CC)CN + [H],411.9
H,CCCCCN,CC[CH]CCN + [H],412.4
hydroxymethyl,CCCC(CN)CO,CC[CH]C(CN)CO + [H],412.1
carbamoyl,CCCC(CN)C(N)=O,CC[CH]C(CN)C(N)=O + [H],412.4
methylthio,CCCC(CN)SC,CC[CH]C(CN)SC + [H],406.9
hydroxy,CCCC(O)CN,CC[CH]C(O)CN + [H],420.4
4-(trifluoromethyl)phenyl,CCCC(CN)c1ccc(C(F)(F)F)cc1,CC[CH]C(CN)c1ccc(C(F)(F)F)cc1 + [H],414.2
methyl,CCCC(C)CN,CC[CH]C(C)CN + [H],411.6